# Reaction enthalpies from bond strengths (calculated, isolated molecules, 298.15 K, bond dissociation enthalpies in kJ/mol, ±2 kJ/mol)

O=C(OCO)C(O)C(F)(F)F + F -> O=C(OCF)C(O)C(F)(F)F + O; broken C-O in O=C(OCO)C(O)C(F)(F)F 422.6, F-H in F 570.3; formed C-F in O=C(OCF)C(O)C(F)(F)F 480.0, O-H in O 496.4; ΔH 992.9 - 976.4 = 16.5 kJ/mol

O=C(OCO)C(O)[N+](=O)[O-] + Cl -> O=C(OCCl)C(O)[N+](=O)[O-] + O; broken C-O in O=C(OCO)C(O)[N+](=O)[O-] 422.7, Cl-H in Cl 431.1; formed C-Cl in O=C(OCCl)C(O)[N+](=O)[O-] 343.4, O-H in O 496.4; ΔH 853.8 - 839.8 = 14.0 kJ/mol